Bonds broken and formed (calculated, gas phase, 298.15 K, bond dissociation enthalpies in kJ/mol, machine-learned potential, ±2 kJ/mol)

FCC1C=CC=CC=C1 + hydrogen, [H][H] -> CC1C=CC=CC=C1 + hydrogen fluoride, F: ΔH -88.4 kJ/mol
  broken: C-F in FCC1C=CC=CC=C1 474.2, H-H in hydrogen, [H][H] 435.4
  formed: C-H in CC1C=CC=CC=C1 427.7, F-H in hydrogen fluoride, F 570.3